Conformers, calculated (gas phase, atoms numbered as in the SMILES, hydrogens last, machine-learned potential, ±0.4 kJ/mol)

**COC(=O)/C(=C/c1nnoc1C(C)=O)c1cccs1**

conformer: shape | ΔE (kJ/mol)
1: C1-O2-C3-O4 0°; O2-C3-C5-C6 -7°; C5-C6-C7-N8 26°; O10-C11-C12-C13 -1°; C3-C5-C15-C16 50° | 0.0
2: C1-O2-C3-O4 0°; O2-C3-C5-C6 -14°; C5-C6-C7-N8 26°; O10-C11-C12-C13 1°; C3-C5-C15-C16 -137° | 0.2
3: C1-O2-C3-O4 0°; O2-C3-C5-C6 -179°; C5-C6-C7-N8 4°; O10-C11-C12-C13 -1°; C3-C5-C15-C16 -93° | 0.4
4: C1-O2-C3-O4 0°; O2-C3-C5-C6 -173°; C5-C6-C7-N8 -142°; O10-C11-C12-C13 20°; C3-C5-C15-C16 50° | 0.5

**COC(=O)/C(=C\c1nnoc1C(C)=O)c1cccs1**

1: C1-O2-C3-O4 -7°; O2-C3-C5-C6 -72°; C5-C6-C7-N8 -8°; O10-C11-C12-C13 -1°; C3-C5-C15-C16 11° | 0.0
2: C1-O2-C3-O4 -7°; O2-C3-C5-C6 -69°; C5-C6-C7-N8 -11°; O10-C11-C12-C13 0°; C3-C5-C15-C16 6° | 0.0
3: C1-O2-C3-O4 7°; O2-C3-C5-C6 66°; C5-C6-C7-N8 15°; O10-C11-C12-C13 0°; C3-C5-C15-C16 156° | 4.4
4: C1-O2-C3-O4 -4°; O2-C3-C5-C6 -144°; C5-C6-C7-N8 -146°; O10-C11-C12-C13 6°; C3-C5-C15-C16 20° | 8.1

**COC(=O)/C(=N/[C@H]1C[C@H](NO)CO1)[C@H](OC)c1ccnnc1**

1: C1-O2-C3-O4 -1°; O2-C3-C5-N6 -21°; C5-N6-C7-C8 101°; C8-C9-N10-O11 54°; C9-N10-O11-H31 124° | 0.0
2: C1-O2-C3-O4 3°; O2-C3-C5-N6 -101°; C5-N6-C7-C8 -133°; C8-C9-N10-O11 -171°; C9-N10-O11-H31 -125° | 3.7
3: C1-O2-C3-O4 2°; O2-C3-C5-N6 -99°; C5-N6-C7-C8 -122°; C8-C9-N10-O11 77°; C9-N10-O11-H31 -128° | 3.9
4: C1-O2-C3-O4 1°; O2-C3-C5-N6 20°; C5-N6-C7-C8 102°; C8-C9-N10-O11 -54°; C9-N10-O11-H31 -42°; hydrogen bond O11-H···O13 2.05 Å | 11.3
5: C1-O2-C3-O4 3°; O2-C3-C5-N6 -106°; C5-N6-C7-C8 -158°; C8-C9-N10-O11 175°; C9-N10-O11-H31 128° | 18.3

**COC(=O)/C(=N/[C@H]1C[C@H](NO)CO1)[C@@H](OC)c1ccnnc1**

1: C1-O2-C3-O4 -1°; O2-C3-C5-N6 118°; C5-N6-C7-C8 118°; C8-C9-N10-O11 -172°; C9-N10-O11-H31 -125° | 0.0
2: C1-O2-C3-O4 0°; O2-C3-C5-N6 -75°; C5-N6-C7-C8 -153°; C8-C9-N10-O11 77°; C9-N10-O11-H31 -128° | 1.5
3: C1-O2-C3-O4 -2°; O2-C3-C5-N6 -60°; C5-N6-C7-C8 111°; C8-C9-N10-O11 172°; C9-N10-O11-H31 128° | 1.5
4: C1-O2-C3-O4 -1°; O2-C3-C5-N6 -61°; C5-N6-C7-C8 -178°; C8-C9-N10-O11 -171°; C9-N10-O11-H31 -125° | 1.8
5: C1-O2-C3-O4 -1°; O2-C3-C5-N6 -144°; C5-N6-C7-C8 107°; C8-C9-N10-O11 55°; C9-N10-O11-H31 124° | 2.0

**COC(=O)/C(=N/[C@H]1C[C@@H](NO)CO1)[C@H](OC)c1ccnnc1**

1: C1-O2-C3-O4 -1°; O2-C3-C5-N6 74°; C5-N6-C7-C8 -145°; C8-C9-N10-O11 167°; C9-N10-O11-H31 123° | 0.0
2: C1-O2-C3-O4 1°; O2-C3-C5-N6 30°; C5-N6-C7-C8 90°; C8-C9-N10-O11 175°; C9-N10-O11-H31 123°; hydrogen bond N10-H···N6 2.29 Å | 7.4
3: C1-O2-C3-O4 1°; O2-C3-C5-N6 57°; C5-N6-C7-C8 -163°; C8-C9-N10-O11 -173°; C9-N10-O11-H31 -128° | 15.7
4: C1-O2-C3-O4 2°; O2-C3-C5-N6 -124°; C5-N6-C7-C8 -159°; C8-C9-N10-O11 -61°; C9-N10-O11-H31 -127° | 16.6

**COC(=O)/C(=N/O)[C@]1(NN)C[C@H](C)CCN(C)S1**

1: C1-O2-C3-O4 -3°; O2-C3-C5-N6 -26°; C5-N6-O7-H22 -12°; C3-C5-C8-N9 -146°; C5-C8-N9-N10 57° | 0.0
2: C1-O2-C3-O4 3°; O2-C3-C5-N6 -72°; C5-N6-O7-H22 178°; C3-C5-C8-N9 -137°; C5-C8-N9-N10 57°; hydrogen bond N9-H···O7 2.09 Å | 16.3
3: C1-O2-C3-O4 3°; O2-C3-C5-N6 -79°; C5-N6-O7-H22 -179°; C3-C5-C8-N9 -128°; C5-C8-N9-N10 57°; hydrogen bond N9-H···O7 2.16 Å | 16.8
4: C1-O2-C3-O4 1°; O2-C3-C5-N6 -79°; C5-N6-O7-H22 -180°; C3-C5-C8-N9 -150°; C5-C8-N9-N10 47° | 20.8
5: C1-O2-C3-O4 -1°; O2-C3-C5-N6 59°; C5-N6-O7-H22 179°; C3-C5-C8-N9 -71°; C5-C8-N9-N10 -55° | 23.4